# Tautomers, calculated (gas phase, 298.15 K, ±1.2 to 3 kJ/mol)

| tautomer A | tautomer B | ΔH (A to B) (kJ/mol) | ΔG (A to B) (kJ/mol) | B at equilibrium (%) |
| --- | --- | --- | --- | --- |
| OC=CC(Cl)=C(O)O | O=CCC(Cl)C(=O)O | -109.4 | -111.0 | >99 |
| O=C(O)C(Cl)C=CO | O=CCC(Cl)C(=O)O | -38.6 | -37.7 | >99 |
| O=CCC(Cl)=C(O)O | O=CCC(Cl)C(=O)O | -90.2 | -92.3 | >99 |
| C#CC(C)=CO | C#CC(C)C=O | -3.2 | -4.9 | 88 |
| C#CC(C=O)C=C(O)O | C#CC(C=O)CC(=O)O | -95.1 | -98.0 | >99 |
| C#CC(=CO)CC(=O)O | C#CC(C=O)CC(=O)O | -9.6 | -12.5 | >99 |
| C#CC(C=C(O)O)=CO | C#CC(C=O)CC(=O)O | -96.4 | -98.4 | >99 |
| C#CC(=CO)CC(C)(C)C | C#CC(C=O)CC(C)(C)C | 2.9 | 0.9 | 41 |
| C#CC(=CO)CCC=C | C#CC(C=O)CCC=C | -3.0 | -2.1 | 70 |
| C#CCC(=CO)Cc1ccc(C(F)(F)F)cc1 | C#CCC(C=O)Cc1ccc(C(F)(F)F)cc1 | -31.7 | -30.1 | >99 |
| C#CCC(=CO)OC | C#CCC(C=O)OC | -21.6 | -25.0 | >99 |
| C#CCC(=CO)c1ccc(F)cc1 | C#CCC(C=O)c1ccc(F)cc1 | -25.7 | -28.3 | >99 |
| C#CCC(=CO)c1ccc(OC)cc1 | C#CCC(C=O)c1ccc(OC)cc1 | -25.8 | -27.3 | >99 |
| C#CCCC(C=O)=C(O)O | C#CCCC(C=O)C(=O)O | -17.2 | -21.4 | >99 |
| C#CCCC(=CO)C(=O)O | C#CCCC(C=O)C(=O)O | 14.9 | 10.8 | 1 |
| C=C(C)C(=CO)CC(F)F | C=C(C)C(C=O)CC(F)F | -22.0 | -24.4 | >99 |
| C=C(C)C(=CO)CCl | C=C(C)C(C=O)CCl | -16.9 | -19.3 | >99 |